# Geometry of C[C@H](N1CCCC1)[C@]12CCCCC[C@@H]1CCCC2, C17H31N (computed, gas phase, Å, at the energy minimum)

Rotational constants (GHz): 0.628, 0.317, 0.263

49
C[C@H](N1CCCC1)[C@]12CCCCC[C@@H]1CCCC2 C17H31N
H -2.0678 3.1780 2.9484
C 1.6651 -1.6049 -1.5916
H -0.9531 1.6740 -3.7547
H 0.1778 -0.1337 2.9000
C -1.7118 0.1075 -0.7386
H 0.7483 -3.3352 -2.4588
H 2.2977 1.7536 0.9414
H -1.0252 3.2174 0.8115
C 1.3709 -3.1039 -1.5889
H 2.2308 -0.0002 1.0759
C -0.3993 2.8130 1.6068
C -0.9935 3.0165 3.0050
H 2.3023 -3.6600 -1.7187
H -0.3625 -1.4647 -2.1285
H 0.9284 0.0023 -3.6318
H -2.2400 -0.7855 -1.0881
H 0.5878 3.3007 1.5406
H -1.4427 2.1396 -1.4217
H 2.4485 0.7616 -0.4999
C 0.2286 0.9446 2.7760
C 0.6817 -3.6083 -0.3244
H -1.3071 -2.8386 -0.7228
N -0.2867 1.3643 1.4762
H 1.3916 -3.5566 0.5076
C 1.9363 0.8458 0.4561
H 0.6187 -1.4972 1.2004
C -0.9779 0.8279 -3.0657
C 0.4249 0.9387 0.2569
H -1.5887 1.1307 3.9130
C -0.2694 -0.3034 -0.3768
H 2.2415 -1.3545 -0.7027
C -1.7903 1.1846 -1.8223
H -0.5542 3.8818 3.4977
H 1.2733 1.2575 2.9262
C -0.5860 -2.8628 0.0985
C 0.4378 0.3643 -2.7254
C -0.6756 1.6988 3.7456
C -0.3223 -1.4540 0.6443
H -2.2175 0.4522 0.1637
H 0.4451 -4.6662 -0.4591
H -1.0589 -3.4444 0.8924
H -0.1976 1.8600 4.7100
H -1.0945 -1.1980 1.3724
H -1.4799 0.0093 -3.5907
C 0.3755 -0.7731 -1.7036
H -2.8347 1.3406 -2.0995
H 0.2750 1.7583 -0.4457
H 1.0429 1.1980 -2.3591
H 2.3062 -1.3766 -2.4472